Computed heats of reaction (isolated molecules, 298.15 K, machine-learned potential, ±0.8 kcal/mol)

| reaction | type | heat of reaction (kcal/mol) |
| --- | --- | --- |
| COC(=O)CCCCCCO + ClCl ⇌ O=C(CCCCCCO)OCCl + Cl | chlorination of a saturated carbon | -28.8 |
| COC(=O)CCCCCCO + ClCl ⇌ COC(=O)CCCCC(Cl)CO + Cl | chlorination of a saturated carbon | -32.7 |
| COC(=O)CCCCCCO ⇌ C=CCCCCC(=O)OC + O | loss of water | 8.0 |
| COC(=O)CCCCCCO ⇌ COC(=O)CCCCCC=O + [H][H] | loss of hydrogen from the alcohol | 15.9 |
| COC(=O)CCCCCCc1ccccc1 + ClCl ⇌ COC(=O)CCCCCCc1ccccc1Cl + Cl | chlorination of the aromatic ring | -30.4 |
| COC(=O)CCCCCCc1ccccc1 + C ⇌ CCCCCCC(=O)OC + Cc1ccccc1 | exchange of groups with methane | 3.0 |
| COC(=O)CCCCCCc1ccccc1 + O ⇌ CO + O=C(O)CCCCCCc1ccccc1 | hydrolysis of the C(=O)-O bond | 4.3 |
| COC(=O)CCCCCCc1ccccc1 + O[N+](=O)[O-] ⇌ COC(=O)CCCCCCc1ccccc1[N+](=O)[O-] + O | nitration of the aromatic ring with nitric acid | -28.8 |